Bonds broken and formed, computed (gas phase, 298.15 K, bond dissociation enthalpies in kcal/mol, ±0.6 kcal/mol)

C#Cc1ccc2ccc(C(=O)O)cc2n1 + O -> OO + C#Cc1ccc2ccc(C=O)cc2n1: ΔH 86.6 kcal/mol
  broken: O-C in C#Cc1ccc2ccc(C(=O)O)cc2n1 109.6, O-H in O 118.6
  formed: O-O in OO 50.1, C-H in C#Cc1ccc2ccc(C=O)cc2n1 91.5

C#Cc1ccc2ccc(C(=O)OC)cc2n1 + O -> COO + C#Cc1ccc2ccc(C=O)cc2n1: ΔH 83.7 kcal/mol
  broken: O-C in C#Cc1ccc2ccc(C(=O)OC)cc2n1 100.7, O-H in O 118.6
  formed: O-O in COO 44.1, C-H in C#Cc1ccc2ccc(C=O)cc2n1 91.5

C#Cc1ccc2ccc(C(=O)OC)nc2c1 + Br -> COC(=O)c1ccc2ccc(Br)cc2n1 + C#C: ΔH 11.7 kcal/mol
  broken: C-C in C#Cc1ccc2ccc(C(=O)OC)nc2c1 139.6, Br-H in Br 87.2
  formed: C-Br in COC(=O)c1ccc2ccc(Br)cc2n1 81.9, C-H in C#C 133.2